Enthalpies of isomers (computed, isolated molecules, 298.15 K):

C6H14ClN (±1.5 kJ/mol)

| isomer | enthalpy above the lowest of these (kJ/mol) |
| --- | --- |
| CN(C)C(C)(C)CCl | 78 |
| CC(C)[C@@H](Cl)CCN | 18 |
| CC(C)[C@@H](N)CCCl | 20 |
| CN(C)CC(C)(C)Cl | 59 |
| CCCC[C@@H](Cl)CN | 21 |
| CN(C)CCCCCl | 77 |
| C[C@@H](Cl)CCN(C)C | 65 |
| CC(C)(C)CNCCl | 22 |
| C[C@@H](CCCl)N(C)C | 74 |
| CC(C)CC[C@@H](N)Cl | 0 |

C7H8N2O2 (±0.9 kJ/mol)

| isomer | enthalpy above the lowest of these (kJ/mol) |
| --- | --- |
| COc1cc(/C=N/O)ccn1 | 0 |
| COc1cc(/C=N\O)ccn1 | 11 |

C10H13F3N4O2 (±3 kJ/mol)

| isomer | enthalpy above the lowest of these (kJ/mol) |
| --- | --- |
| O=C(Nc1c[nH]cn1)N([C@@H]1CCCOC1)C(F)(F)F | 0 |
| O[C@@H](c1cnnnc1)N1CCC[C@@H](OC(F)(F)F)C1 | 223 |

C8H10O (±0.8 kJ/mol)

| isomer | enthalpy above the lowest of these (kJ/mol) |
| --- | --- |
| C=C/C=C/C=C/C=C/O | 0 |
| C=C/C=C/C=C\C=C\O | 5 |
| C=C/C=C/C=C\C=C/O | 6 |
| C=C/C=C/C=C/C=C\O | 1 |